# Calculated length of the C:N bond by substituent (isolated molecules)

| substituent | molecule | length of the C:N bond (Å) |
| --- | --- | --- |
| phenyl | c1ccc(-c2cc(C3CC3)on2)cc1 | 1.314 |
| H | c1cc(C2CC2)on1 | 1.307 |
| hydroxymethyl | OCc1cc(C2CC2)on1 | 1.305 |
| carboxy | O=C(O)c1cc(C2CC2)on1 | 1.310 |
| acetoxy | CC(=O)Oc1cc(C2CC2)on1 | 1.307 |
| isopropyl | CC(C)c1cc(C2CC2)on1 | 1.308 |
| methylsulfonyl | CS(=O)(=O)c1cc(C2CC2)on1 | 1.306 |
| cyano | N#Cc1cc(C2CC2)on1 | 1.315 |
| dimethylamino | CN(C)c1cc(C2CC2)on1 | 1.316 |
| 4-(trifluoromethyl)phenyl | FC(F)(F)c1ccc(-c2cc(C3CC3)on2)cc1 | 1.313 |
| 2-hydroxyethyl | OCCc1cc(C2CC2)on1 | 1.309 |
| cyclopropyl | c1c(C2CC2)noc1C1CC1 | 1.310 |